Enthalpies of isomers (computed, isolated molecules, 298.15 K, from a machine-learned potential, ±0.9 kJ/mol):

**C9H11FN2O**

isomer                  ΔH relative to the lowest isomer listed (kJ/mol)
CC(C)c1ccc(F)nc1/C=N\O  5
CC(C)c1ccc(F)nc1/C=N/O  0

**C7H10BrNO**

isomer                         ΔH relative to the lowest isomer listed (kJ/mol)
C=C[C@@H](N/C=C/Br)[C@H]1CO1   13
C=C[C@@H](N/C=C/Br)[C@@H]1CO1  11
C=C[C@@H](N/C=C\Br)[C@H]1CO1   2
C=C[C@@H](N/C=C\Br)[C@@H]1CO1  0